## Reaction energies (calculated, isolated molecules, 298.15 K, ±3 kJ/mol)

{"reaction": "CS(=O)(=O)c1cnon1 + ClCl → O=S(=O)(CCl)c1cnon1 + Cl", "type": "chlorination of a saturated carbon", "delta_h_kj_per_mol": -90.9}
{"reaction": "CS(=O)(=O)c1cnon1 + O[N+](=O)[O-] → CS(=O)(=O)c1nonc1[N+](=O)[O-] + O", "type": "nitration of the aromatic ring with nitric acid", "delta_h_kj_per_mol": -56.3}
{"reaction": "CS(=O)(=O)c1cnon1 + ClCl → CS(=O)(=O)c1nonc1Cl + Cl", "type": "chlorination of the aromatic ring", "delta_h_kj_per_mol": -94.7}
{"reaction": "CSCC=COP(=O)(O)O + C → C=COP(=O)(O)O + CCSC", "type": "exchange of groups with methane", "delta_h_kj_per_mol": 25.9}
{"reaction": "CSCC=COP(=O)(O)O + C=CC=C → CSCC1CC=CCC1OP(=O)(O)O", "type": "Diels-Alder reaction with 1,3-butadiene", "delta_h_kj_per_mol": -184.2}
{"reaction": "CSCC=COP(=O)(O)O + O → CSCC(O)COP(=O)(O)O", "type": "addition of water to the C=C bond", "delta_h_kj_per_mol": -57.0}
{"reaction": "CSCC=COP(=O)(O)O + ClCl → O=P(O)(O)OC=CCSCCl + Cl", "type": "chlorination of a saturated carbon", "delta_h_kj_per_mol": -119.6}